Geometry, calculated (gas phase, Å, at the energy minimum)

21
C9H12
H -3.579 -0.587 2.273
C 1.011 -0.802 -1.459
C 0.284 -0.444 -0.203
C 3.208 1.896 -0.832
C -1.042 0.373 2.312
H 0.606 1.049 -2.496
H -3.492 -1.420 0.624
H 3.898 2.473 -0.270
H 1.939 0.129 -3.176
C -1.731 -0.438 1.255
H 0.365 -1.401 -2.102
C -0.986 -0.791 0.048
C 1.473 0.438 -2.239
C 2.424 1.250 -1.482
H -1.715 0.571 3.143
H 1.891 -1.404 -1.222
H -1.525 -1.378 -0.689
H 0.836 0.146 0.520
C -3.004 -0.837 1.393
H -0.699 1.327 1.909
H -0.165 -0.150 2.693
SMILES: C#CCC/C=C/C(=C)C